## Computed enthalpies of isomers (gas phase, 298.15 K)

### C7H9N5O5 (±3 kJ/mol)

isomer: relative enthalpy (kJ/mol)
COCc1noc(O)c1N(C#N)O/C(N)=N/O: 169
CCCN(C(N)=O)C(=O)c1onnc1[N+](=O)[O-]: 0

### C11H15N3O3S2 (±1.2 kJ/mol)

O=C(O[C@@H]1CC[C@H]2CNC[C@@H]2OC1)c1nnsc1S: 14
O=C(O[C@@H]1CC[C@@H]2CNC[C@H]2OC1)c1nnsc1S: 13
O=C(O[C@@H]1CC[C@H]2CNC[C@H]2OC1)c1nnsc1S: 1
O=C(O[C@@H]1CC[C@@H]2CNC[C@@H]2OC1)c1nnsc1S: 0

### C8H7N (±0.8 kJ/mol)

C#CC/C=C\C=C\C#N: 11
C#CC/C=C\C=C/C#N: 10
C#CC/C=C/C=C/C#N: 1
C#CC/C=C/C=C\C#N: 0

### C15H15N3OS (±4 kJ/mol)

CS[C@@H](CCc1cc2cnoc2nn1)c1ccccc1: 278
O=C(C[C@@H]1CCNC1)c1cc2nnccc2c2c1CS2: 243
CC(=O)[C@@H](CCc1cccs1)c1[nH]cc2cnncc12: 177
O=C(Nc1ccc2c(c1)CCSCC2)c1cncnc1: 27
NC(=O)c1cccnc1Sc1ccc2c(c1)NCCC2: 0